Calculated bond lengths and angles (isolated molecules, atoms numbered as in the SMILES, hydrogens last):

C=C(C)[C@@H]1COC(=O)[C@H]1C1CC1:

bond: length (Å)
C1=C2: 1.335
C2-C3: 1.502
C2-C4: 1.506
C4-C5: 1.535
C5-O6: 1.436
O6-C7: 1.355
C7=O8: 1.197
C7-C9: 1.518
C9-C10: 1.516
C10-C11: 1.499
C11-C12: 1.505
C9-C4: 1.537
C12-C10: 1.506
C1-H13: 1.081
C1-H14: 1.082
C3-H15: 1.087
C3-H16: 1.091
C3-H17: 1.092
C4-H18: 1.090
C5-H19: 1.089
C5-H20: 1.087
C9-H21: 1.090
C10-H22: 1.082
C11-H23: 1.079
C11-H24: 1.079
C12-H25: 1.081
C12-H26: 1.079

angle: value (degrees)
C1-C2-C3: 121.9
C1-C2-C4: 120.4
C3-C2-C4: 117.7
C2-C4-C5: 112.6
C2-C4-C9: 113.1
C5-C4-C9: 101.2
C4-C5-O6: 106.4
C5-O6-C7: 110.5
O6-C7-O8: 122.1
O6-C7-C9: 109.8
O8-C7-C9: 128.1
C7-C9-C10: 110.9
C7-C9-C4: 103.1
C10-C9-C4: 112.1

COCCC(=S)P(C)C:

bond: length (Å)
C1-O2: 1.409
O2-C3: 1.411
C3-C4: 1.515
C4-C5: 1.516
C5=S6: 1.631
C5-P7: 1.811
P7-C8: 1.823
P7-C9: 1.838
C1-H10: 1.094
C1-H11: 1.094
C1-H12: 1.086
C3-H13: 1.096
C3-H14: 1.095
C4-H15: 1.091
C4-H16: 1.091
C8-H17: 1.087
C8-H18: 1.090
C8-H19: 1.090
C9-H20: 1.088
C9-H21: 1.087
C9-H22: 1.090

angle: value (degrees)
C1-O2-C3: 111.4
O2-C3-C4: 108.2
C3-C4-C5: 112.1
C4-C5-S6: 120.8
C4-C5-P7: 115.6
S6-C5-P7: 123.2
C5-P7-C8: 103.1
C5-P7-C9: 101.5
C8-P7-C9: 100.9

COC(=O)O/C=C/n1nnc(P(C)C)n1:

bond: length (Å)
C1-O2: 1.435
O2-C3: 1.322
C3=O4: 1.198
C3-O5: 1.352
O5-C6: 1.372
C6=C7: 1.328
C7-N8: 1.403
N8:N9: 1.324
N9:N10: 1.308
N10:C11: 1.360
C11-P12: 1.820
P12-C13: 1.835
P12-C14: 1.833
C11:N15: 1.331
N15:N8: 1.328
C1-H16: 1.083
C1-H17: 1.086
C1-H18: 1.086
C6-H19: 1.078
C7-H20: 1.077
C13-H21: 1.088
C13-H22: 1.089
C13-H23: 1.089
C14-H24: 1.088
C14-H25: 1.089
C14-H26: 1.089

angle: value (degrees)
C1-O2-C3: 113.6
O2-C3-O4: 127.1
O2-C3-O5: 107.1
O4-C3-O5: 125.8
C3-O5-C6: 115.6
O5-C6-C7: 117.7
C6-C7-N8: 121.3
C7-N8-N9: 121.2
C7-N8-N15: 124.8
N9-N8-N15: 114.0
N8-N9-N10: 106.1
N9-N10-C11: 106.5
N10-C11-P12: 124.1
N10-C11-N15: 111.7

COC(=O)O/C=C\n1nnc(P(C)C)n1:

bond: length (Å)
C1-O2: 1.435
O2-C3: 1.321
C3=O4: 1.199
C3-O5: 1.353
O5-C6: 1.366
C6=C7: 1.331
C7-N8: 1.400
N8:N9: 1.331
N9:N10: 1.303
N10:C11: 1.363
C11-P12: 1.819
P12-C13: 1.833
P12-C14: 1.835
C11:N15: 1.329
N15:N8: 1.331
C1-H16: 1.086
C1-H17: 1.086
C1-H18: 1.083
C6-H19: 1.078
C7-H20: 1.076
C13-H21: 1.089
C13-H22: 1.088
C13-H23: 1.089
C14-H24: 1.088
C14-H25: 1.089
C14-H26: 1.089

angle: value (degrees)
C1-O2-C3: 113.7
O2-C3-O4: 127.0
O2-C3-O5: 107.0
O4-C3-O5: 126.0
C3-O5-C6: 115.3
O5-C6-C7: 122.7
C6-C7-N8: 127.1
C7-N8-N9: 119.9
C7-N8-N15: 126.4
N9-N8-N15: 113.7
N8-N9-N10: 106.2
N9-N10-C11: 106.6
N10-C11-P12: 123.5
N10-C11-N15: 111.8

COC/C(C)=C\CCO:

bond: length (Å)
C1-O2: 1.414
O2-C3: 1.425
C3-C4: 1.498
C4-C5: 1.500
C4=C6: 1.339
C6-C7: 1.502
C7-C8: 1.529
C8-O9: 1.412
C1-H10: 1.093
C1-H11: 1.086
C1-H12: 1.093
C3-H13: 1.093
C3-H14: 1.096
C5-H15: 1.088
C5-H16: 1.092
C5-H17: 1.090
C6-H18: 1.086
C7-H19: 1.090
C7-H20: 1.091
C8-H21: 1.089
C8-H22: 1.095
O9-H23: 0.966

angle: value (degrees)
C1-O2-C3: 111.3
O2-C3-C4: 107.2
C3-C4-C5: 115.2
C3-C4-C6: 122.6
C5-C4-C6: 122.1
C4-C6-C7: 127.5
C6-C7-C8: 112.3
C7-C8-O9: 112.8

O=C(O)CC(=O)SC[C@@H]1CO1:

bond: length (Å)
O1=C2: 1.198
C2-O3: 1.334
C2-C4: 1.527
C4-C5: 1.510
C5=O6: 1.217
C5-S7: 1.751
S7-C8: 1.806
C8-C9: 1.500
C9-C10: 1.459
C10-O11: 1.433
O11-C9: 1.426
O3-H12: 0.974
C4-H13: 1.094
C4-H14: 1.086
C8-H15: 1.088
C8-H16: 1.089
C9-H17: 1.083
C10-H18: 1.081
C10-H19: 1.083

angle: value (degrees)
O1-C2-O3: 122.4
O1-C2-C4: 121.1
O3-C2-C4: 116.5
C2-C4-C5: 115.7
C4-C5-O6: 122.9
C4-C5-S7: 113.7
O6-C5-S7: 123.4
C5-S7-C8: 99.7
S7-C8-C9: 111.8
C8-C9-C10: 120.6
C8-C9-O11: 114.8
C10-C9-O11: 59.5
C9-C10-O11: 59.1
C10-O11-C9: 61.4